# Isomers (calculated, isolated molecules, 298.15 K)

## C10H11NO5 (±0.03 eV)

isomer,relative enthalpy (eV)
CC(=O)C(O)(O)Cc1ccc([N+](=O)[O-])cc1,3.126
COc1ccc(N(CC(=O)O)C(=O)O)cc1,0.000
CC(=O)O[C@H](C[N+](=O)[O-])Oc1ccccc1,3.348
COCOC(=O)Cc1ccc([N+](=O)[O-])cc1,3.586
COc1ccc(COC(=O)C[N+](=O)[O-])cc1,3.802
O=C(c1ccoc1)[C@H]1CCO[C@H]([N+](=O)[O-])C1,4.259

## C12H10 (±0.02 eV)

isomer,relative enthalpy (eV)
C#CC=C=CCc1ccccc1,0.908
C#C[C@H]1C=C(c2ccccc2)C1,0.566
C#CCC#CCc1ccccc1,1.065
C#C/C=C\C=C\c1ccccc1,0.000
CC#CC1=C[C@H]1c1ccccc1,1.384
C#CCC=C=Cc1ccccc1,0.835
C#CC#CCc1ccc(C)cc1,0.722
CC#CC=C=Cc1ccccc1,0.604
C#CCC1=C[C@H]1c1ccccc1,1.663
C#C/C=C/C(=C)c1ccccc1,0.150
C#C[C@H]1[C@H]2[C@H](c3ccccc3)[C@@H]12,1.434
C#CC1=C[C@H]1Cc1ccccc1,1.673

## C6H5NO (±0.016 eV)

isomer,relative enthalpy (eV)
C#CC[C@H]1O[C@H]1C#N,2.935
C#C[C@H](C=C)OC#N,3.234
O=Cc1ccncc1,0.000
N#CC/C=C/C=C=O,1.158
N#CCC=C=CC=O,1.758
C#C[C@H]1O[C@H]1CC#N,2.840

## C9H9N3OS (±0.03 eV)

isomer,relative enthalpy (eV)
CC(=O)CNc1cc2csnc2cn1,1.495
CCOc1cc2cc(S)ncc2nn1,2.319
CSc1ccc2nc(C(N)=O)[nH]c2c1,0.000

## C5H10BrNO3S (±0.02 eV)

isomer,relative enthalpy (eV)
CN[C@]1(CO)[C@@H](Br)SC1(O)O,0.990
CC(=O)N[C@H](Br)CS(C)(=O)=O,0.000
CN(CBr)C(=O)CS(C)(=O)=O,0.408
CS(=O)(=O)N1CCO[C@H](Br)C1,1.058

## C7H10S (±0.008 eV)

isomer,relative enthalpy (eV)
C=CC(=C)/C=C\SC,0.001
C=CC(=C)/C=C/SC,0.000

## C5H11NO2 (±0.008 eV)

isomer,relative enthalpy (eV)
CN(/C=C/O)CCO,0.128
CN(/C=C\O)CCO,0.000

## C12H12O2 (±0.01 eV)

isomer,relative enthalpy (eV)
C#CC[C@H](O)/C=C/Oc1ccccc1,0.023
C#CC[C@H](O)/C=C\Oc1ccccc1,0.000